## Effects of one substituent, computed (isolated molecules, 298.15 K, from a machine-learned potential, ±2 kJ/mol)

### Bond dissociation enthalpy

substituent: molecule | product | bond dissociation enthalpy (kJ/mol)
- acetamido: CC(=O)NCCCS(C)(=O)=O | [CH2]CNC(C)=O + [CH2]S(C)(=O)=O | 402.3
- dimethylamino: CN(C)CCCS(C)(=O)=O | [CH2]CN(C)C + [CH2]S(C)(=O)=O | 391.7
- diazomethyl: CS(=O)(=O)CCCC=[N+]=[N-] | [CH2]S(C)(=O)=O + [CH2]CC=[N+]=[N-] | 391.5
- methylthio: CSCCCS(C)(=O)=O | [CH2]CSC + [CH2]S(C)(=O)=O | 387.1
- dimethoxyphosphoryl: COP(=O)(CCCS(C)(=O)=O)OC | [CH2]CP(=O)(OC)OC + [CH2]S(C)(=O)=O | 388.9
- tert-butyl: CC(C)(C)CCCS(C)(=O)=O | [CH2]CC(C)(C)C + [CH2]S(C)(=O)=O | 386.3
- propargyl: C#CCCCCS(C)(=O)=O | C#CCC[CH2] + [CH2]S(C)(=O)=O | 390.8
- cyano: CS(=O)(=O)CCCC#N | [CH2]S(C)(=O)=O + [CH2]CC#N | 393.4

- isopropyl: CC(C)CCC(C)C#N | C[C](C#N)CCC(C)C + [H] | 375.8
- methylsulfonyl: CC(C#N)CCS(C)(=O)=O | C[C](C#N)CCS(C)(=O)=O + [H] | 379.2
- fluoro: CC(C#N)CCF | C[C](C#N)CCF + [H] | 379.6
- methylthio: CSCCC(C)C#N | CSCC[C](C)C#N + [H] | 378.0
- cyclopropyl: CC(C#N)CCC1CC1 | C[C](C#N)CCC1CC1 + [H] | 376.9
- phenyl: CC(C#N)CCc1ccccc1 | C[C](C#N)CCc1ccccc1 + [H] | 377.5
- ethynyl: C#CCCC(C)C#N | C#CCC[C](C)C#N + [H] | 382.2
- acetyl: CC(=O)CCC(C)C#N | C[C](C#N)CCC(C)=O + [H] | 380.5

### Deprotonation enthalpy

substituent: molecule | product | deprotonation enthalpy (kJ/mol)
- dimethylphosphino: COc1ccc(P(C)C)[nH]1 | COc1ccc(P(C)C)[n-]1 | 1461.2
- chloro: COc1ccc(Cl)[nH]1 | COc1ccc(Cl)[n-]1 | 1438.8
- tert-butyl: COc1ccc(C(C)(C)C)[nH]1 | COc1ccc(C(C)(C)C)[n-]1 | 1472.6
- cyclopropyl: COc1ccc(C2CC2)[nH]1 | COc1ccc(C2CC2)[n-]1 | 1479.6
- cyano: COc1ccc(C#N)[nH]1 | COc1ccc(C#N)[n-]1 | 1401.6
- fluoro: COc1ccc(F)[nH]1 | COc1ccc(F)[n-]1 | 1443.2
- H: COc1ccc[nH]1 | COc1ccc[n-]1 | 1485.3
- methylthio: COc1ccc(SC)[nH]1 | COc1ccc(SC)[n-]1 | 1461.2